# Conformers, calculated (isolated molecules, atoms numbered as in the SMILES, hydrogens last, ±0.1 kcal/mol)

## O=C(c1nc2cnncc2nc1F)[C@H]1C[C@H]2S[C@H]2C1

{"conformer": "1", "shape": "O1-C2-C3-N4 130°; O1-C2-C14-C15 38°", "delta_e_kcal_per_mol": 0.00}
{"conformer": "2", "shape": "O1-C2-C3-N4 52°; O1-C2-C14-C15 -154°", "delta_e_kcal_per_mol": 2.45}

## CN(C)[C@H]1C[C@@H](C(N)=O)CCC1=O

{"conformer": "1", "shape": "C1-N2-C4-C5 66°; C5-C6-C7-N8 139°; C6-C7-N8-H24 -175°", "delta_e_kcal_per_mol": 0.00}
{"conformer": "2", "shape": "C1-N2-C4-C5 168°; C5-C6-C7-N8 -116°; C6-C7-N8-H24 3°", "delta_e_kcal_per_mol": 0.30}
{"conformer": "3", "shape": "C1-N2-C4-C5 167°; C5-C6-C7-N8 6°; C6-C7-N8-H24 -176°", "delta_e_kcal_per_mol": 1.08}
{"conformer": "4", "shape": "C1-N2-C4-C5 -54°; C5-C6-C7-N8 -114°; C6-C7-N8-H24 180°", "delta_e_kcal_per_mol": 1.54}

## CC(C)C[C@H](O)[C@H](N)O

{"conformer": "1", "shape": "C1-C2-C4-C5 57°; C2-C4-C5-O6 177°; C4-C5-O6-H20 -173°; C4-C5-C7-N8 178°; C5-C7-N8-H22 74°; hydrogen bond O6-H···N8 2.23 Å; hydrogen bond O9-H···O6 2.29 Å", "delta_e_kcal_per_mol": 0.00}
{"conformer": "2", "shape": "C1-C2-C4-C5 63°; C2-C4-C5-O6 -80°; C4-C5-O6-H20 -171°; C4-C5-C7-N8 180°; C5-C7-N8-H22 75°; hydrogen bond O6-H···N8 2.21 Å; hydrogen bond O9-H···O6 2.28 Å", "delta_e_kcal_per_mol": 0.42}
{"conformer": "3", "shape": "C1-C2-C4-C5 65°; C2-C4-C5-O6 -76°; C4-C5-O6-H20 -68°; C4-C5-C7-N8 -179°; C5-C7-N8-H22 -32°", "delta_e_kcal_per_mol": 0.74}
{"conformer": "4", "shape": "C1-C2-C4-C5 56°; C2-C4-C5-O6 -88°; C4-C5-O6-H20 56°; C4-C5-C7-N8 -69°; C5-C7-N8-H22 -71°; hydrogen bond O9-H···O6 2.06 Å", "delta_e_kcal_per_mol": 0.83}
{"conformer": "5", "shape": "C1-C2-C4-C5 -62°; C2-C4-C5-O6 -73°; C4-C5-O6-H20 -66°; C4-C5-C7-N8 -180°; C5-C7-N8-H22 -32°", "delta_e_kcal_per_mol": 1.47}

## C=C[C@H](O/C=C\F)[Si](C)(C)C

{"conformer": "1", "shape": "C1-C2-C3-O4 13°; C2-C3-O4-C5 74°; C3-O4-C5-C6 172°; C2-C3-Si8-C9 -54°", "delta_e_kcal_per_mol": 0.00}
{"conformer": "2", "shape": "C1-C2-C3-O4 -135°; C2-C3-O4-C5 66°; C3-O4-C5-C6 169°; C2-C3-Si8-C9 -62°", "delta_e_kcal_per_mol": 0.55}
{"conformer": "3", "shape": "C1-C2-C3-O4 17°; C2-C3-O4-C5 72°; C3-O4-C5-C6 5°; C2-C3-Si8-C9 64°", "delta_e_kcal_per_mol": 1.09}
{"conformer": "4", "shape": "C1-C2-C3-O4 7°; C2-C3-O4-C5 141°; C3-O4-C5-C6 6°; C2-C3-Si8-C9 -62°", "delta_e_kcal_per_mol": 2.20}
{"conformer": "5", "shape": "C1-C2-C3-O4 1°; C2-C3-O4-C5 -76°; C3-O4-C5-C6 -155°; C2-C3-Si8-C9 53°", "delta_e_kcal_per_mol": 3.01}